**Computed enthalpies of isomers of C9H12O (gas phase, 298.15 K, ±0.5 kcal/mol)**

{"isomer": "C#CCO/C=C/C1CCC1", "enthalpy_above_the_lowest_of_these_kcal_per_mol": 42.5}
{"isomer": "C#C/C=C\\[C@@H]1C[C@H]1CCO", "enthalpy_above_the_lowest_of_these_kcal_per_mol": 29.9}
{"isomer": "COCC1C=CC=CC=C1", "enthalpy_above_the_lowest_of_these_kcal_per_mol": 0.0}